**Computed conformers of C=CC(=O)OCC(N)=O (gas phase, atoms numbered as in the SMILES, hydrogens last, ±0.1 kcal/mol)**

| conformer | shape | ΔE (kcal/mol) |
| --- | --- | --- |
| 1 | C1-C2-C3-O4 0°; C2-C3-O5-C6 180°; C3-O5-C6-C7 175°; O5-C6-C7-N8 -2°; C6-C7-N8-H15 1° | 0.00 |
| 2 | C1-C2-C3-O4 1°; C2-C3-O5-C6 176°; C3-O5-C6-C7 88°; O5-C6-C7-N8 -59°; C6-C7-N8-H15 -10°; hydrogen bond N8-H···O4 2.06 Å | 0.03 |
| 3 | C1-C2-C3-O4 3°; C2-C3-O5-C6 -179°; C3-O5-C6-C7 -90°; O5-C6-C7-N8 -7°; C6-C7-N8-H15 -3° | 0.47 |
| 4 | C1-C2-C3-O4 173°; C2-C3-O5-C6 179°; C3-O5-C6-C7 173°; O5-C6-C7-N8 -7°; C6-C7-N8-H15 -1° | 0.83 |
| 5 | C1-C2-C3-O4 -177°; C2-C3-O5-C6 -179°; C3-O5-C6-C7 -86°; O5-C6-C7-N8 -9°; C6-C7-N8-H15 0° | 0.93 |